Geometry and vibrations (computed, isolated molecules, Å, at the energy minimum):

**CC(C)(C)[C@@H](CO)CC(F)F, C8H16F2O**

Harmonic vibrations (cm^-1): 46, 61, 88, 112, 162, 202, 224, 252, 259, 273, 291, 319, 329, 350, 380, 412, 463, 465, 515, 544, 580, 785, 864, 900, 946, 952, 961, 968, 1000, 1034, 1052, 1076, 1100, 1118, 1152, 1154, 1216, 1237, 1256, 1272, 1286, 1305, 1316, 1360, 1390, 1404, 1407, 1416, 1434, 1441, 1459, 1477, 1490, 1492, 1497, 1515, 1518, 1526, 1532, 3009, 3026, 3030, 3032, 3035, 3066, 3079, 3100, 3103, 3107, 3110, 3114, 3115, 3124, 3158, 3860
Zero-point energy: 6.428 eV
Entropy at 298.15 K (vibrations below 60 cm^-1 counted as 60): 467.0 J/(mol K)
Rotational constants (GHz): 1.404, 0.710, 0.584

27
CC(C)(C)[C@@H](CO)CC(F)F
H 2.1113 0.7011 -1.0517
F -2.9640 0.4993 1.0192
C -1.9957 1.3916 1.3847
H -0.5720 -1.2422 -2.7316
C -0.8284 1.2869 0.4418
H 0.6026 -2.6030 -0.1607
H 1.8049 0.6230 1.1641
C -0.1250 -0.0776 0.4992
C 0.3431 -0.5712 -0.8941
C 1.1471 -1.8662 -0.7543
H 1.5087 0.0856 -2.5858
H -1.7514 1.2135 2.4268
H 2.1180 -1.6994 -0.2886
H 1.3266 -2.2974 -1.7397
H -1.2279 1.4895 -0.5507
C -0.8853 -0.8840 -1.7503
C 1.0052 -0.0362 1.5166
H 1.4193 -1.0333 1.6666
C 1.2046 0.4693 -1.6111
F -2.5547 2.6308 1.2797
H -0.8475 -0.8179 0.8573
H -1.5208 -0.0131 -1.9031
H -0.1332 2.0903 0.6872
H 0.6614 1.3991 -1.7787
O 0.4719 0.4561 2.7438
H 1.1730 0.4665 3.3963
H -1.4918 -1.6609 -1.2830

**N#CC[C@@H]1CSO[C@]1(O)NC(=O)c1ncc2c(c1C#N)CCC2, C15H14N4O3S**

Harmonic vibrations (cm^-1): 17, 25, 40, 54, 67, 77, 92, 118, 126, 150, 155, 160, 193, 224, 235, 250, 297, 316, 359, 364, 372, 385, 406, 429, 477, 512, 525, 535, 542, 561, 591, 603, 618, 632, 656, 674, 684, 693, 732, 751, 784, 812, 825, 849, 875, 886, 893, 909, 924, 930, 949, 958, 996, 1017, 1022, 1040, 1064, 1104, 1129, 1161, 1166, 1194, 1204, 1217, 1236, 1244, 1246, 1280, 1284, 1287, 1310, 1323, 1328, 1344, 1349, 1370, 1390, 1434, 1474, 1476, 1481, 1490, 1492, 1509, 1511, 1569, 1616, 1628, 1735, 2277, 2295, 3040, 3042, 3064, 3067, 3070, 3096, 3108, 3113, 3115, 3130, 3131, 3182, 3534, 3536
Zero-point energy: 7.614 eV
Entropy at 298.15 K (vibrations below 60 cm^-1 counted as 60): 621.9 J/(mol K)
Rotational constants (GHz): 0.455, 0.146, 0.131

37
N#CC[C@@H]1CSO[C@]1(O)NC(=O)c1ncc2c(c1C#N)CCC2
N -0.2686 0.5721 -0.8098
H 1.3072 -2.6623 2.1001
C -4.7097 2.0177 -1.1501
C -2.7550 -0.8970 1.5615
C 3.8393 -1.4848 0.5419
H 5.1422 -0.0165 1.4413
C -2.3603 1.6730 -1.0753
H 1.5503 -0.4110 -0.3831
N 1.4070 -1.0675 0.3740
C -0.8056 -0.1977 0.1355
H 5.1821 -1.7498 -1.1498
C 4.0733 -0.1829 1.3116
H -4.4562 1.8364 1.0188
C 3.5180 0.9978 0.6490
H -3.3156 2.7924 -2.6780
C 4.1610 -1.4357 -0.9519
H 3.6298 -0.2768 2.3029
C -3.3780 2.6488 -1.6010
O 2.3825 -3.1384 -0.2277
N 3.0919 1.9134 0.0856
H -5.4905 2.7557 -0.9854
C 0.1178 -1.2054 0.7570
O 2.2652 -2.5362 1.9604
H -5.0560 1.3285 -1.9202
H -3.2271 3.6231 -1.1299
C -2.9254 0.8664 -0.0943
C -4.3686 1.2184 0.1215
N -3.3917 -1.4466 2.3577
H 4.4525 -2.2515 1.0130
H -0.5386 2.0977 -2.1613
H -4.9978 0.3435 0.2722
O -0.2889 -2.0405 1.5547
H 3.9996 -0.4459 -1.3760
C 2.4213 -2.0465 0.6979
C -2.1436 -0.0947 0.5423
S 2.9613 -2.5934 -1.7007
C -1.0253 1.4964 -1.4043

**C[Si](C)(C)C=C=CCCC(=O)O, C9H16O2Si**

Harmonic vibrations (cm^-1): 34, 49, 58, 79, 90, 124, 154, 160, 170, 179, 194, 201, 225, 247, 253, 294, 358, 455, 470, 520, 603, 606, 617, 662, 677, 684, 701, 705, 715, 774, 786, 809, 866, 870, 879, 881, 898, 952, 1000, 1069, 1125, 1161, 1208, 1229, 1263, 1278, 1288, 1293, 1322, 1376, 1408, 1431, 1456, 1461, 1463, 1465, 1468, 1472, 1481, 1482, 1812, 1996, 3026, 3026, 3028, 3042, 3054, 3082, 3107, 3108, 3109, 3111, 3111, 3114, 3118, 3122, 3154, 3768
Zero-point energy: 6.266 eV
Entropy at 298.15 K (vibrations below 60 cm^-1 counted as 60): 529.9 J/(mol K)
Rotational constants (GHz): 1.194, 0.549, 0.462

28
C[Si](C)(C)C=C=CCCC(=O)O
H -3.2136 0.5376 -0.1771
H -1.3967 0.3151 3.7269
O 0.1528 -1.1639 -2.0066
Si -1.2513 0.1228 1.2576
C -1.9522 0.7247 2.8816
C 1.2598 -1.3364 -1.5650
H 3.0501 -0.8852 -2.5422
H -1.1409 -2.0863 0.1814
C 2.4417 -0.4277 -1.7589
H -1.7208 0.5184 -1.1238
C 1.4355 1.7765 -1.0220
H 3.0380 -0.4407 -0.8476
C 2.0564 0.9880 -2.1480
H 1.3234 2.8451 -1.1643
H -0.6331 -2.2102 1.8767
H -2.9942 0.4196 2.9902
H 1.3629 0.9565 -2.9911
H -2.3459 -2.0884 1.4676
H -1.9109 1.8121 2.9496
C 0.5376 0.6720 1.1746
C -2.1685 0.8514 -0.1868
H 0.7979 -2.9758 -0.7970
H 1.1928 0.5520 2.0349
H -2.1415 1.9414 -0.1630
C 1.0234 1.2462 0.1024
C -1.3467 -1.7439 1.1961
H 2.9497 1.5118 -2.4913
O 1.5941 -2.4328 -0.8549

**CN(C)CC(=C=O)c1ccco1, C9H11NO2**

Harmonic vibrations (cm^-1): 43, 49, 72, 94, 110, 193, 237, 257, 272, 334, 376, 390, 428, 481, 513, 556, 604, 672, 722, 734, 810, 866, 873, 899, 919, 977, 1020, 1051, 1070, 1092, 1100, 1123, 1176, 1193, 1218, 1245, 1290, 1306, 1317, 1384, 1404, 1423, 1441, 1470, 1488, 1493, 1504, 1508, 1518, 1557, 1639, 2180, 2924, 2934, 2941, 3057, 3077, 3088, 3126, 3136, 3262, 3278, 3296
Zero-point energy: 5.072 eV
Entropy at 298.15 K (vibrations below 60 cm^-1 counted as 60): 453.5 J/(mol K)
Rotational constants (GHz): 1.281, 0.701, 0.500

23
CN(C)CC(=C=O)c1ccco1
O 0.7048 -0.5152 2.7767
H 0.8312 -2.0173 4.1977
H 1.2840 -0.2879 -2.7594
H -1.0235 -1.7532 0.2934
H -2.2122 0.3753 -2.2105
H -1.1018 1.5444 -2.9558
H -0.6669 -3.4612 2.4272
C 0.1203 -0.4066 1.5504
H 1.3167 1.4287 -2.3035
H 1.8008 0.1782 -1.1365
C 0.4315 -1.7736 3.2316
C 1.1091 1.7728 1.3111
C 1.1077 0.4087 -1.9422
O 1.8317 2.5994 1.6881
C -0.5145 -1.5626 1.2204
C -1.1911 0.5201 -2.5604
C 0.2665 0.8598 0.8587
H -1.0031 -0.1775 -3.3741
C -0.3117 -2.4513 2.3276
C -0.5435 1.1691 -0.3731
H -1.6027 1.0660 -0.1279
N -0.2595 0.2643 -1.4770
H -0.3739 2.2198 -0.6626

**C=CCC=C=CC, C7H10**

Harmonic vibrations (cm^-1): 43, 80, 139, 154, 207, 225, 364, 405, 527, 562, 652, 726, 845, 898, 922, 935, 961, 1019, 1036, 1061, 1101, 1135, 1161, 1246, 1293, 1319, 1334, 1412, 1453, 1456, 1483, 1494, 1511, 1691, 2027, 3037, 3038, 3088, 3102, 3131, 3142, 3143, 3147, 3153, 3236
Zero-point energy: 3.973 eV
Entropy at 298.15 K (vibrations below 60 cm^-1 counted as 60): 379.0 J/(mol K)
Rotational constants (GHz): 8.215, 0.987, 0.927

17
C=CCC=C=CC
C 1.3430 0.5487 -2.8816
C -1.1073 -0.2173 0.9836
C 0.0268 1.0530 -0.8345
H -1.8710 0.2359 1.6188
H 0.9276 -0.0258 -3.7096
H 0.3123 1.4804 1.1675
C -0.3408 -1.2297 1.7822
C 0.2512 1.2353 -2.1110
H 0.0717 -2.1817 3.6168
H 2.0325 1.2790 -3.3050
H 1.9044 -0.1257 -2.2398
C -0.5139 -1.4464 3.0847
H -0.3852 1.9270 -2.6524
H 0.4102 -1.7945 1.2406
H -1.2514 -0.8924 3.6509
C -0.1969 0.8570 0.4402
H -1.6134 -0.7030 0.1485

**CN(/C=C/C(C)(C)C)CCc1ccccc1, C15H23N**

Harmonic vibrations (cm^-1): 19, 43, 48, 62, 90, 116, 133, 180, 229, 240, 247, 280, 291, 307, 316, 327, 348, 356, 383, 410, 429, 450, 486, 498, 518, 545, 583, 628, 709, 755, 776, 779, 812, 841, 857, 915, 940, 948, 951, 959, 962, 966, 977, 986, 1003, 1019, 1040, 1050, 1050, 1056, 1096, 1107, 1148, 1170, 1180, 1199, 1222, 1231, 1244, 1245, 1276, 1312, 1329, 1338, 1351, 1369, 1382, 1393, 1397, 1399, 1418, 1424, 1458, 1482, 1485, 1487, 1490, 1491, 1492, 1495, 1508, 1510, 1523, 1528, 1533, 1632, 1654, 1709, 2969, 3017, 3019, 3024, 3028, 3035, 3070, 3076, 3089, 3090, 3094, 3099, 3100, 3106, 3108, 3121, 3148, 3162, 3170, 3182, 3184, 3193, 3205
Zero-point energy: 9.479 eV
Entropy at 298.15 K (vibrations below 60 cm^-1 counted as 60): 544.4 J/(mol K)
Rotational constants (GHz): 0.625, 0.449, 0.318

39
CN(/C=C/C(C)(C)C)CCc1ccccc1
H -3.1098 2.4260 0.1270
H 1.9139 -0.7214 2.8329
C 1.5937 -0.6326 -1.9383
H -3.9552 0.3217 0.5855
C -2.0988 2.0140 0.1546
C 1.2947 -2.6068 -0.4577
H 1.1847 -3.0614 -3.1395
C 0.2835 -2.5969 -2.7339
N -2.1521 0.6669 -0.3735
H 2.9772 2.8737 0.7644
H -0.4641 -0.0747 2.7259
H 0.6032 3.5232 0.6777
C 0.6206 -1.7289 -1.5175
H 1.1692 -0.0019 -2.7206
H -1.3459 -1.9200 -0.5490
H -3.3846 -1.0079 -0.4298
H 1.5629 -2.0117 0.4154
C 2.6034 1.0297 1.8013
C 0.2904 0.5759 2.3022
C 0.8873 2.5887 1.1466
C -0.9691 0.1255 -0.8569
H -0.1800 -1.9970 -3.5172
H -0.2766 0.8759 -1.2158
H -1.4866 2.6118 -0.5231
H 3.6450 0.7440 1.8398
C -3.0736 -0.2341 0.2717
C -0.6560 -1.1761 -0.9334
C -1.5497 2.1488 1.5832
H -2.1472 1.5360 2.2604
C 2.2274 2.2249 1.1955
H 0.6233 -3.4041 -0.1343
H -0.4128 -3.3911 -2.4598
H -2.6387 -0.7316 1.1489
C -0.0994 1.7670 1.6948
H 2.2004 -3.0679 -0.8567
H -1.6835 3.1880 1.8941
C 1.6309 0.2082 2.3588
H 2.5058 -1.0833 -2.3324
H 1.8662 -0.0003 -1.0917